# Tautomers (computed, gas phase, 298.15 K, ±0.016 eV)

tautomer A: tautomer B, ΔH (A to B) (eV), ΔG (A to B) (eV)
- C#Cc1cc(N(C)C)n[nH]1: C#Cc1cc(N(C)C)[nH]n1, 0.129, 0.132
- C#Cc1cc(N)n[nH]1: C#Cc1cc(N)[nH]n1, 0.136, 0.123
- C#Cc1cc(N)n[nH]1: C#Cc1cc(=N)[nH][nH]1, 0.974, 0.989
- C#Cc1cc(N)n[nH]1: C#CC1=NNC(=N)C1, 0.661, 0.638
- C#Cc1cc(N)n[nH]1: C#CC1=NN=C(N)C1, 0.664, 0.662
- C#Cc1cc(O)n[nH]1: C#Cc1cc(=O)[nH][nH]1, 0.341, 0.347
- C#Cc1cc(O)n[nH]1: C#Cc1cc(O)[nH]n1, 0.191, 0.182
- C#Cc1cc(O)n[nH]1: C#CC1=NNC(=O)C1, 0.083, 0.067
- C#Cc1cc(O)n[nH]1: C#CC1=NN=C(O)C1, 0.691, 0.690